Conformers (computed, isolated molecules, atoms numbered as in the SMILES, hydrogens last, from a machine-learned potential, ±0.1 kcal/mol)

**N[C@@H]1C[C@@H]2OCN[C@]23[C@H](C=O)SCC[C@]3(N)S1**

| conformer | shape | ΔE (kcal/mol) |
| --- | --- | --- |
| 1 | H18-N1-C2-C3 61°; C8-C9-C10-O11 107°; C14-C15-N16-H33 35°; hydrogen bond N7-H···N16 2.23 Å | 0.00 |
| 2 | H18-N1-C2-C3 -169°; C8-C9-C10-O11 -134°; C14-C15-N16-H33 69°; N1 on C2 equatorial; O5 on C4 equatorial; N7 on C8 equatorial; C9 on C8 axial; C14 on C15 equatorial; N16 on C15 axial; N7 on C8 axial; C4 on C8 equatorial; C10 on C9 axial; N16 on C15 equatorial; S17 on C15 axial | 0.68 |
| 3 | H18-N1-C2-C3 -75°; C8-C9-C10-O11 107°; C14-C15-N16-H33 34°; hydrogen bond N7-H···N16 2.23 Å | 2.40 |
| 4 | H18-N1-C2-C3 -44°; C8-C9-C10-O11 108°; C14-C15-N16-H33 102°; hydrogen bond N16-H···N7 2.23 Å | 3.77 |
| 5 | H18-N1-C2-C3 64°; C8-C9-C10-O11 -115°; C14-C15-N16-H33 -94°; hydrogen bond N7-H···N16 2.06 Å | 4.17 |

**N[C@@H]1C[C@@H]2SCSC[C@@H]2[C@@H]1S(=O)(=O)[C@@H]1CCC[C@@H](/C=N/O)C1**

| conformer | shape | ΔE (kcal/mol) |
| --- | --- | --- |
| 1 | H23-N1-C2-C3 171°; C9-C10-S11-O12 165°; C10-S11-C14-C15 176°; C17-C18-C19-N20 111°; C19-N20-O21-H44 171°; hydrogen bond N1-H···O13 2.19 Å | 0.00 |
| 2 | H23-N1-C2-C3 158°; C9-C10-S11-O12 55°; C10-S11-C14-C15 -63°; C17-C18-C19-N20 5°; C19-N20-O21-H44 179°; hydrogen bond N1-H···O13 2.20 Å | 1.00 |
| 3 | H23-N1-C2-C3 158°; C9-C10-S11-O12 53°; C10-S11-C14-C15 -66°; C17-C18-C19-N20 -120°; C19-N20-O21-H44 179°; hydrogen bond N1-H···O13 2.19 Å | 1.35 |
| 4 | H23-N1-C2-C3 -70°; C9-C10-S11-O12 -55°; C10-S11-C14-C15 -79°; C17-C18-C19-N20 118°; C19-N20-O21-H44 -179° | 1.92 |
| 5 | H23-N1-C2-C3 -69°; C9-C10-S11-O12 -53°; C10-S11-C14-C15 -76°; C17-C18-C19-N20 5°; C19-N20-O21-H44 179° | 2.11 |

**N[C@@H]1CC[C@@](B(O)O)(C(F)(F)F)CO1**

| conformer | shape | ΔE (kcal/mol) |
| --- | --- | --- |
| 1 | H15-N1-C2-C3 57°; C4-C5-B6-O7 83°; C5-B6-O7-H22 5°; C5-B6-O8-H23 1°; C4-C5-C9-F10 -60°; N1 on C2 equatorial; B6 on C5 axial; C9 on C5 equatorial; hydrogen bond O8-H···O14 1.89 Å | 0.00 |
| 2 | H15-N1-C2-C3 60°; C4-C5-B6-O7 -162°; C5-B6-O7-H22 -180°; C5-B6-O8-H23 178°; C4-C5-C9-F10 -64°; N1 on C2 equatorial; B6 on C5 axial; C9 on C5 equatorial | 4.64 |